Calculated positions (Å), displacements from the relaxed shape (Å), forces (kcal/mol/Å, ±0.2) and work on the way back, half of force times distance (kcal/mol), distorted molecules. Atoms in the order of the SMILES, hydrogens last

# C=C(Br)CO/C=C\Oc1ccccc1

{"atoms": ["C", "C", "Br", "C", "O", "C", "C", "O", "C", "C", "C", "C", "C", "C", "H", "H", "H", "H", "H", "H", "H", "H", "H", "H", "H"],
 "positions": [[-1.678, 1.654, 0.901], [-2.158, 0.385, 0.865], [-3.111, -0.227, -0.693], [-2.067, -0.64, 1.933], [-1.276, -0.282, 2.967], [0.133, -0.364, 2.796], [0.814, -0.697, 1.681], [0.286, -1.152, 0.553], [0.809, -0.59, -0.649], [0.518, -1.26, -1.796], [0.969, -0.749, -2.986], [1.687, 0.433, -3.029], [1.959, 1.108, -1.878], [1.468, 0.612, -0.617], [-1.763, 2.313, 0.093], [-1.15, 1.937, 1.805], [-3.093, -0.773, 2.351], [-1.822, -1.603, 1.468], [0.624, -0.081, 3.683], [1.876, -0.68, 1.771], [-0.049, -2.21, -1.737], [0.793, -1.283, -3.958], [2.035, 0.81, -3.98], [2.508, 2.081, -1.878], [1.648, 1.152, 0.273]],
 "displacements": [[-0.005, 0.023, -0.002], [0.016, -0.02, 0.017], [-0.007, -0.023, -0.009], [0.038, 0.001, 0.013], [-0.033, -0.01, -0.017], [0.036, -0.01, 0.009], [0.001, 0.002, -0.033], [0.0, -0.01, 0.028], [0.019, -0.01, -0.027], [-0.018, 0.014, 0.005], [-0.02, 0.008, 0.02], [-0.008, -0.011, 0.01], [0.022, -0.019, -0.023], [-0.015, -0.012, 0.02], [0.007, -0.007, 0.014], [-0.001, -0.007, 0.01], [-0.005, -0.012, -0.023], [-0.021, -0.01, -0.02], [-0.012, 0.018, -0.004], [-0.017, 0.014, -0.015], [-0.035, -0.008, 0.017], [0.001, 0.012, -0.036], [-0.011, -0.033, -0.002], [0.033, 0.017, -0.007], [-0.001, -0.018, -0.007]],
 "forces": [[-6.1, -58.1, 27.0], [5.6, 44.2, -22.3], [6.7, 2.9, 10.9], [-53.8, -27.2, -27.0], [71.2, 7.4, 35.7], [-48.2, -3.9, -34.7], [-4.7, 11.7, 52.5], [-2.8, -2.6, -55.4], [-16.1, 3.1, 61.6], [-17.4, -41.1, -15.0], [-4.8, -20.2, -42.0], [6.1, 2.4, -18.4], [0.5, 27.1, 52.8], [22.1, 8.6, -57.3], [-3.6, 18.3, -21.3], [-1.2, 3.0, -3.5], [13.7, 2.6, -4.7], [4.7, 3.7, 4.9], [11.3, 4.1, 16.9], [16.6, 0.1, -2.4], [10.4, 18.5, -1.7], [0.5, 11.2, 27.9], [0.2, 0.2, 0.5], [-12.2, -24.3, -1.9], [1.5, 8.1, 16.8]],
 "work": [[0.7], [0.6], [0.1], [1.2], [1.5], [1.0], [0.9], [0.8], [1.0], [0.2], [0.5], [0.1], [0.9], [0.8], [0.2], [0.0], [0.0], [0.1], [0.1], [0.1], [0.3], [0.4], [0.0], [0.4], [0.1]]}

Sum of the work: 11.9 kcal/mol. Energy above the relaxed shape: 12.0 kcal/mol

# [N-]=[N+]=N/C=C\CS

{"atoms": ["N", "N", "N", "C", "C", "C", "S", "H", "H", "H", "H", "H"],
 "positions": [[-3.149, -0.096, 2.221], [-2.201, -0.121, 1.586], [-1.053, -0.225, 1.11], [-1.019, -0.136, -0.323], [0.165, -0.195, -0.942], [1.47, -0.354, -0.306], [2.567, 1.044, -0.526], [-1.962, 0.071, -0.831], [0.122, -0.098, -2.037], [2.029, -1.191, -0.766], [1.337, -0.602, 0.715], [1.724, 1.94, 0.135]],
 "displacements": [[0.018, -0.006, 0.043], [-0.01, 0.024, -0.02], [0.008, -0.004, 0.0], [-0.002, -0.02, -0.022], [0.024, 0.003, 0.018], [0.005, 0.029, 0.002], [0.02, -0.022, 0.008], [-0.005, 0.033, -0.017], [0.005, -0.01, -0.001], [0.013, 0.008, 0.009], [-0.024, -0.001, -0.035], [-0.02, 0.002, 0.05]],
 "forces": [[13.0, 3.3, -15.5], [-1.4, -7.7, 19.9], [-18.2, 3.9, -13.3], [8.5, 6.8, 16.4], [-27.4, 5.0, -36.3], [15.1, -24.8, -14.4], [-16.6, 30.1, 16.2], [7.2, -5.3, 1.3], [3.7, -0.2, 12.9], [-6.5, 7.0, 3.2], [2.0, -1.8, 24.6], [20.6, -16.4, -15.0]],
 "work": [[0.2], [0.3], [0.1], [0.3], [0.6], [0.3], [0.4], [0.1], [0.0], [0.0], [0.5], [0.6]]}

Sum of the work: 3.4 kcal/mol. Energy above the relaxed shape: 3.5 kcal/mol

# CC(=O)O/C=N/C(=O)CC#N

{"atoms": ["C", "C", "O", "O", "C", "N", "C", "O", "C", "C", "N", "H", "H", "H", "H", "H", "H"],
 "positions": [[-2.97, -0.169, 2.112], [-2.307, -0.231, 0.777], [-2.825, -0.162, -0.296], [-0.936, -0.385, 0.948], [-0.185, -0.452, -0.173], [1.067, -0.525, -0.046], [1.805, -0.668, -1.23], [1.612, -1.522, -2.057], [2.971, 0.304, -1.327], [2.547, 1.684, -1.105], [2.182, 2.769, -0.943], [-2.586, 0.687, 2.662], [-2.725, -1.063, 2.681], [-4.04, -0.082, 1.976], [-0.67, -0.43, -0.998], [3.429, 0.203, -2.306], [3.7, 0.036, -0.561]],
 "displacements": [[0.0, 0.0, 0.0], [0.0, 0.0, 0.0], [0.0, 0.0, 0.0], [0.0, 0.0, 0.0], [0.0, 0.0, 0.0], [0.0, 0.0, 0.0], [0.0, 0.0, 0.0], [0.0, 0.0, 0.0], [0.0, 0.0, 0.0], [0.0, 0.0, 0.0], [0.0, 0.0, 0.0], [0.0, 0.0, 0.0], [0.0, 0.0, 0.0], [0.0, 0.0, 0.0], [0.066, -0.003, 0.112], [0.0, 0.0, 0.0], [0.0, 0.0, 0.0]],
 "forces": [[0.6, 0.0, -0.4], [0.5, -0.2, 1.0], [1.3, -0.1, -0.7], [-0.4, 0.0, 3.6], [70.8, -3.2, 124.6], [3.3, 0.0, 2.3], [-0.7, 0.1, -0.5], [0.1, -0.4, -0.1], [0.0, 0.5, 0.9], [-0.2, 0.6, 0.0], [0.2, -0.6, -0.1], [0.1, 0.1, 0.1], [0.0, -0.1, 0.0], [-0.4, 0.0, 0.0], [-75.5, 3.5, -130.1], [0.3, -0.2, -0.5], [0.1, -0.1, -0.1]],
 "work": [[0.0], [0.0], [0.0], [0.0], [0.0], [0.0], [0.0], [0.0], [0.0], [0.0], [0.0], [0.0], [0.0], [0.0], [9.8], [0.0], [0.0]]}

Sum of the work: 9.8 kcal/mol. Energy above the relaxed shape: 8.6 kcal/mol

# CC#C[C@H](CO)CCC

{"atoms": ["C", "C", "C", "C", "C", "O", "C", "C", "C", "H", "H", "H", "H", "H", "H", "H", "H", "H", "H", "H", "H", "H", "H"],
 "positions": [[1.439, 2.2, -2.402], [0.649, 1.508, -1.349], [0.081, 0.957, -0.432], [-0.635, 0.214, 0.642], [-1.041, 1.307, 1.598], [-1.928, 2.291, 1.07], [0.12, -0.964, 1.212], [0.577, -1.988, 0.374], [-0.505, -2.769, -0.358], [2.483, 2.351, -2.063], [1.396, 1.605, -3.293], [0.85, 3.156, -2.678], [-1.544, -0.203, 0.261], [-1.686, 0.793, 2.347], [-0.208, 1.666, 2.095], [-1.414, 2.651, 0.336], [-0.434, -1.386, 1.985], [1.035, -0.326, 1.788], [1.296, -1.538, -0.454], [1.322, -2.683, 0.856], [-1.026, -2.077, -1.051], [-0.043, -3.529, -0.979], [-1.165, -3.154, 0.403]],
 "displacements": [[0.019, 0.019, -0.011], [-0.037, 0.023, -0.012], [-0.004, 0.07, 0.045], [0.014, -0.004, 0.04], [0.041, 0.052, -0.04], [-0.042, 0.015, -0.015], [-0.068, -0.085, -0.055], [-0.099, -0.023, 0.058], [-0.051, -0.042, 0.008], [0.041, -0.035, 0.016], [-0.06, 0.027, 0.003], [-0.093, 0.028, -0.044], [0.013, 0.016, 0.082], [-0.001, 0.023, -0.056], [-0.018, -0.008, -0.022], [-0.013, 0.008, -0.005], [-0.013, -0.053, -0.071], [-0.01, 0.084, 0.033], [-0.026, -0.025, -0.015], [0.027, -0.019, -0.025], [0.0, 0.005, -0.019], [0.021, 0.021, -0.018], [-0.022, -0.011, 0.032]],
 "forces": [[-36.6, 24.8, 13.6], [11.8, 5.6, 0.9], [0.9, -23.3, -10.4], [-3.1, 20.1, -43.4], [-77.9, -49.5, 32.2], [31.7, -7.6, -10.2], [62.3, 128.4, 84.0], [101.5, -47.1, -104.7], [7.8, 24.7, -6.9], [-17.7, 5.4, -8.8], [7.4, -8.5, -10.5], [33.6, -27.1, 13.1], [-18.0, 1.8, -16.5], [12.6, 9.3, -1.3], [39.3, 28.7, 19.4], [-8.8, 7.2, -2.7], [-29.7, -11.6, 37.9], [-41.1, -50.4, -28.6], [-32.5, -13.6, 30.6], [-25.6, 12.6, 1.1], [-1.0, -11.3, 11.7], [-4.5, -7.6, 4.1], [-12.4, -11.0, -4.6]],
 "work": [[0.2], [0.2], [1.1], [0.9], [3.5], [0.6], [9.9], [7.5], [0.7], [0.5], [0.4], [2.2], [0.8], [-0.1], [0.7], [-0.1], [0.8], [2.4], [-0.4], [0.5], [0.1], [0.2], [-0.1]]}

Sum of the work: 32.5 kcal/mol. Energy above the relaxed shape: 33.0 kcal/mol

# CSC[C@H](N)CO

{"atoms": ["C", "S", "C", "C", "N", "C", "O", "H", "H", "H", "H", "H", "H", "H", "H", "H", "H", "H"],
 "positions": [[-2.688, 0.211, 0.768], [-2.004, 0.068, -0.973], [-0.472, -0.76, -0.628], [0.586, 0.164, -0.034], [1.024, 1.267, -0.825], [1.854, -0.67, 0.254], [2.824, 0.153, 0.891], [-1.981, 0.827, 1.334], [-2.73, -0.809, 1.154], [-3.711, 0.588, 0.638], [-0.153, -1.125, -1.647], [-0.669, -1.647, -0.039], [0.226, 0.514, 0.903], [1.239, 0.984, -1.742], [0.168, 1.931, -0.929], [1.668, -1.52, 0.938], [2.207, -1.109, -0.648], [2.73, 1.042, 0.479]],
 "displacements": [[-0.017, 0.037, 0.049], [0.045, 0.015, -0.006], [0.003, 0.011, 0.022], [0.003, 0.041, -0.023], [0.059, -0.015, -0.014], [0.004, -0.006, -0.027], [0.006, 0.004, -0.012], [0.075, -0.001, 0.003], [0.0, 0.004, -0.02], [-0.039, -0.005, -0.017], [-0.028, -0.009, -0.022], [-0.006, 0.007, -0.004], [0.019, 0.009, -0.039], [0.011, 0.004, 0.001], [-0.004, 0.031, -0.003], [0.03, -0.025, -0.015], [-0.028, -0.028, 0.012], [-0.014, 0.035, 0.011]],
 "forces": [[13.3, -10.7, -31.4], [-26.1, 8.8, 15.8], [9.1, -0.9, -36.0], [22.9, -53.9, 0.9], [-62.9, 65.8, 15.2], [-11.5, 11.5, 39.2], [-2.6, 11.2, -13.2], [-16.3, -0.2, 1.6], [-0.1, 4.4, 3.6], [12.9, 4.6, 8.0], [-1.6, 7.2, 21.6], [2.5, -3.0, 8.2], [-5.4, 12.0, 18.8], [8.1, -11.8, -30.7], [47.9, -31.2, 2.4], [-3.5, 11.9, -5.0], [12.5, -4.4, -25.2], [0.8, -21.2, 6.5]],
 "work": [[1.1], [0.6], [0.4], [1.1], [2.5], [0.6], [-0.1], [0.6], [0.0], [0.3], [0.2], [0.0], [0.4], [0.0], [0.6], [0.2], [0.3], [0.3]]}

Sum of the work: 9.0 kcal/mol. Energy above the relaxed shape: 9.2 kcal/mol